Relaxed molecules: calculated positions (Å); atoms in no particular order

atom x y z
O1 2.842 -0.704 -1.174
N2 1.300 -2.150 -1.989
C3 -0.685 -0.800 -0.224
C4 1.688 -1.087 -1.228
S5 1.024 1.011 0.388
C6 -0.570 1.147 1.019
C7 -0.928 2.234 1.854
H8 -1.485 3.982 3.188
H9 -1.134 -1.695 -0.630
H10 0.335 -2.276 -2.230
C11 -1.222 3.166 2.563
H12 -2.404 0.010 0.910
H13 1.991 -2.512 -2.622
C14 0.622 -0.435 -0.437
C15 -1.373 0.106 0.611

Bonds of each atom but hydrogen, with their lengths:
O1: C4 1.217
N2: C4 1.364, H10 1.003, H13 1.005
C3: H9 1.080, C14 1.374, C15 1.411
C4: O1 1.217, N2 1.364, C14 1.479
S5: C6 1.720, C14 1.713
C6: S5 1.720, C7 1.417, C15 1.377
C7: C6 1.417, C11 1.207
C11: C7 1.207, H8 1.061
C14: C3 1.374, C4 1.479, S5 1.713
C15: C3 1.411, C6 1.377, H12 1.078

Double bond: O1=C4
Triple bond: C7#C11
Aromatic bonds: C3:C14, C3:C15, S5:C6, S5:C14, C6:C15

SMILES: C#Cc1ccc(C(N)=O)s1

Atoms in the order of the SMILES: C11, C7, C6, C15, C3, C14, C4, N2, O1, S5


atom x y z
C1 1.716 0.211 0.696
C2 -2.006 -0.711 0.947
B3 0.356 0.047 -2.071
H4 0.059 1.780 -1.331
H5 -1.985 1.510 -0.270
O6 0.530 1.392 -2.088
H7 -0.657 -1.132 2.851
H8 -0.303 -1.740 -0.931
H9 1.160 -0.893 3.076
C10 -0.614 -0.702 -1.059
N11 -2.971 -1.168 1.393
H12 1.684 1.249 0.368
H13 1.500 -0.187 -3.608
C14 -0.822 -0.068 0.332
O15 0.985 -0.724 -3.000
N16 -1.080 1.380 0.172
H17 2.480 0.113 1.464
H18 2.026 -0.389 -0.160
H19 -1.591 -0.749 -1.553
C20 0.392 -0.248 1.235
H21 -1.139 1.812 1.086
C22 0.285 -0.783 2.452

Bonds of each atom but hydrogen, with their lengths:
C1: H12 1.089, H17 1.088, H18 1.090, C20 1.501
C2: N11 1.157, C14 1.481
B3: O6 1.356, C10 1.589, O15 1.361
O6: B3 1.356, H4 0.972
C10: B3 1.589, H8 1.091, C14 1.543, H19 1.096
N11: C2 1.157
C14: C2 1.481, C10 1.543, N16 1.479, C20 1.524
O15: B3 1.361, H13 0.961
N16: H5 1.016, C14 1.479, H21 1.013
C20: C1 1.501, C14 1.524, C22 1.334
C22: H7 1.081, H9 1.080, C20 1.334

Double bond: C20=C22
Triple bond: C2#N11

SMILES: C=C(C)[C@](N)(C#N)CB(O)O

Atoms in the order of the SMILES: C22, C20, C1, C14, N16, C2, N11, C10, B3, O6, O15